Distorted molecules: calculated forces (kJ/mol/nm, ±9) and positions (nm); atoms in the order of the SMILES, hydrogens last

CN(C)C[C@@H](Br)c1ccc(C#N)cc1:

Energy above the relaxed shape: 252.5 kJ/mol

C1: force (-686, 3969, 2279); at (0.1138, -0.2279, 0.1142)
N2: force (891, -1291, -196); at (-0.0176, -0.1577, 0.0885)
C3: force (2702, 713, 3412); at (-0.1225, -0.2219, 0.1640)
C4: force (-502, 2452, -1125); at (-0.0522, -0.1796, -0.0499)
C5: force (-1990, -2429, -144); at (0.0351, -0.0817, -0.1405)
Br6: force (169, 236, 570); at (-0.0237, -0.1137, -0.3296)
C7: force (-5282, 3014, -270); at (0.0314, 0.0562, -0.1015)
C8: force (4004, -585, 804); at (0.1364, 0.1269, -0.0637)
C9: force (-3401, 1370, -929); at (0.1338, 0.2566, -0.0168)
C10: force (-345, -1523, 293); at (0.0107, 0.3278, -0.0222)
C11: force (538, 10169, 2795); at (-0.0005, 0.4588, 0.0244)
N12: force (-91, -8950, -2509); at (-0.0011, 0.5833, 0.0604)
C13: force (6239, -1287, 261); at (-0.1147, 0.2643, -0.0596)
C14: force (735, -4325, -987); at (-0.1009, 0.1373, -0.0983)
H15: force (-66, -2581, -824); at (0.1125, -0.3264, 0.0866)
H16: force (-5, -56, -1893); at (0.1321, -0.2205, 0.2283)
H17: force (91, -500, 500); at (0.1877, -0.1693, 0.0575)
H18: force (62, -1961, -448); at (-0.1372, -0.3229, 0.1421)
H19: force (-2091, 1371, -85); at (-0.2116, -0.1752, 0.1448)
H20: force (-985, -139, -1846); at (-0.0904, -0.2138, 0.2764)
H21: force (152, -209, -403); at (-0.0432, -0.2838, -0.0789)
H22: force (742, -474, 195); at (-0.1579, -0.1457, -0.0663)
H23: force (1706, -379, -222); at (0.1322, -0.1191, -0.1387)
H24: force (-826, 337, -82); at (0.2366, 0.0773, -0.0619)
H25: force (1510, 557, 535); at (0.2172, 0.3119, 0.0099)
H26: force (-3908, 2217, 189); at (-0.2007, 0.3106, -0.0521)
H27: force (636, 285, 130); at (-0.1918, 0.0814, -0.1280)

CC[C@@H](N)C(=O)NCO:

Energy above the relaxed shape: 494.6 kJ/mol

C1: force (5417, 5911, -1275); at (-0.1335, 0.0954, 0.2699)
C2: force (-7371, -9122, 1691); at (-0.0570, 0.1268, 0.1294)
C3: force (-4199, 2698, -7468); at (0.0016, -0.0295, 0.0891)
N4: force (4089, 972, -730); at (-0.1186, -0.1236, 0.0475)
C5: force (4701, 6916, 6713); at (0.0714, -0.0112, -0.0673)
O6: force (-3653, -4626, -1711); at (0.1563, 0.0985, -0.0612)
N7: force (1669, 587, -1127); at (0.0715, -0.1057, -0.1534)
C8: force (-7559, 3385, -665); at (0.1547, -0.0941, -0.2719)
O9: force (376, -1816, -423); at (0.1069, 0.0261, -0.3428)
H10: force (865, -1072, 933); at (-0.0556, 0.0628, 0.3325)
H11: force (-1091, -732, -305); at (-0.1511, 0.1948, 0.3160)
H12: force (-3776, -2764, -414); at (-0.2036, 0.0283, 0.2579)
H13: force (22, -93, -419); at (-0.1293, 0.1578, 0.0557)
H14: force (7626, 5372, 262); at (0.0230, 0.1712, 0.1228)
H15: force (932, -668, 1278); at (0.0725, -0.0780, 0.1474)
H16: force (-710, 608, 247); at (-0.1924, -0.0718, 0.0065)
H17: force (-2116, -1759, 2737); at (-0.1313, -0.1550, 0.1359)
H18: force (-1526, -2339, -104); at (0.0096, -0.1737, -0.1245)
H19: force (6583, 662, 1870); at (0.2479, -0.0848, -0.2581)
H20: force (-684, -2339, -1795); at (0.1352, -0.1706, -0.3349)
H21: force (404, 219, 704); at (0.1211, 0.1025, -0.2878)

C=CCc1nccc(N)n1:

Energy above the relaxed shape: 531.4 kJ/mol

C1: force (-11555, 3269, 8653); at (-0.1097, -0.1111, 0.2949)
C2: force (11932, -5512, -12303); at (-0.0498, -0.1335, 0.1968)
C3: force (-6180, 2964, 8249); at (-0.0809, -0.1530, 0.0270)
C4: force (1492, 5328, -3826); at (0.0006, -0.0675, -0.0385)
N5: force (-1446, 349, 1618); at (0.1234, -0.1064, -0.0785)
C6: force (-5120, 2399, -154); at (0.2031, -0.0121, -0.1307)
C7: force (-4439, -4080, 4813); at (0.1567, 0.1143, -0.1695)
C8: force (1906, -4221, -376); at (0.0186, 0.1507, -0.1254)
N9: force (-3872, 5510, 2429); at (-0.0336, 0.2616, -0.1758)
N10: force (4014, 18, -366); at (-0.0668, 0.0585, -0.0651)
H11: force (646, 85, 634); at (-0.0864, -0.1215, 0.3974)
H12: force (2718, -399, 627); at (-0.2300, -0.0850, 0.2778)
H13: force (-2844, 1355, -377); at (0.0685, -0.1770, 0.2110)
H14: force (566, -5222, -922); at (-0.0769, -0.2474, 0.0057)
H15: force (2358, -436, -1779); at (-0.1955, -0.1211, 0.0500)
H16: force (4471, -1282, -1355); at (0.2891, -0.0490, -0.1590)
H17: force (2985, 3563, -2929); at (0.2111, 0.1712, -0.2252)
H18: force (84, -1820, -147); at (0.0213, 0.3507, -0.1845)
H19: force (2281, -1870, -2489); at (-0.1174, 0.3023, -0.1058)

C/N=C(\N)CCCl:

Energy above the relaxed shape: 56.3 kJ/mol

C1: force (8, 64, -36); at (0.2260, 0.0269, -0.0828)
N2: force (252, 105, 22); at (0.0929, -0.0303, -0.0933)
C3: force (-498, -930, -801); at (0.0239, -0.0336, 0.0140)
N4: force (-318, -114, -31); at (0.0665, 0.0062, 0.1392)
C5: force (74, 6449, 6906); at (-0.1160, -0.0985, -0.0012)
C6: force (209, -879, -475); at (-0.2175, 0.0149, -0.0358)
Cl7: force (233, -381, -53); at (-0.2375, 0.1439, 0.0872)
H8: force (5, 8, 8); at (0.2743, 0.0232, -0.1800)
H9: force (-8, -4, -4); at (0.2883, -0.0283, -0.0116)
H10: force (19, 4, -6); at (0.2230, 0.1317, -0.0508)
H11: force (0, -4, 14); at (-0.0064, 0.0313, 0.2038)
H12: force (-59, -9, -65); at (0.1456, 0.0684, 0.1420)
H13: force (211, -204, -1338); at (-0.1454, -0.1316, 0.1037)
H14: force (10, -4311, -4107); at (-0.1163, -0.1683, -0.0670)
H15: force (-60, 87, -7); at (-0.1857, 0.0638, -0.1273)
H16: force (-76, 123, -29); at (-0.3158, -0.0292, -0.0493)